Computed bonds broken and formed (isolated molecules, 298.15 K, bond dissociation enthalpies in kJ/mol, ±2 kJ/mol)

CC1CCCC1C + ClCl (chlorine) -> CC1CCCC1(C)Cl + Cl (hydrogen chloride): ΔH -144 kJ/mol
  broken: C-H in CC1CCCC1C 398, Cl-Cl in ClCl (chlorine) 242
  formed: C-Cl in CC1CCCC1(C)Cl 353, H-Cl in Cl (hydrogen chloride) 431

CS(=O)(=O)c1cccnc1[N+](=O)[O-] + [H][H] (hydrogen) -> O=[NH+][O-] + CS(=O)(=O)c1cccnc1 (3-methylsulfonylpyridine): ΔH -53 kJ/mol
  broken: N-C in CS(=O)(=O)c1cccnc1[N+](=O)[O-] 259, H-H in [H][H] (hydrogen) 435
  formed: N-H in O=[NH+][O-] 294, C-H in CS(=O)(=O)c1cccnc1 (3-methylsulfonylpyridine) 453

CC(=O)CSCC#N + Cl (hydrogen chloride) -> CC(=O)CSCCl + C#N (hydrogen cyanide): ΔH 49 kJ/mol
  broken: C-C in CC(=O)CSCC#N 466, Cl-H in Cl (hydrogen chloride) 431
  formed: C-Cl in CC(=O)CSCCl 320, C-H in C#N (hydrogen cyanide) 528